Proton affinities, calculated (gas phase, 298.15 K, from a machine-learned potential, ±0.5 kcal/mol):

C#CCN=C(CCl)OC

ion formed	atom	proton affinity (kcal/mol)
C#CC[NH+]=C(CCl)OC	N	223.3
C#CCN=C(CCl)[OH+]C	O	185.1

C#Cc1cc(CO)on1

ion formed	atom	proton affinity (kcal/mol)
C#Cc1cc(CO)o[nH+]1	N	208.5
C#Cc1cc(C[OH2+])on1	O	179.3

COc1n[nH]nc1C(O)NN

ion formed	atom	proton affinity (kcal/mol)
COc1n[nH]nc1C(O)N[NH3+]	N	223.8
COc1n[nH]nc1C(O)[NH2+]N	N	221.4
COc1n[nH][nH+]c1C(O)NN	N	216.1
COc1[nH+][nH]nc1C(O)NN	N	207.5

N#CC(CC=O)C(=O)NCC1CC1

ion formed	atom	proton affinity (kcal/mol)
N#CC(CC=O)C(=[OH+])NCC1CC1	O	213.7
[NH+]#CC(CC=O)C(=O)NCC1CC1	N	192.9

O=S(=O)(O)Oc1ccco1

ion formed	atom	proton affinity (kcal/mol)
O=S(O)(=[OH+])Oc1ccco1	O	175.4
O=S(=O)([OH2+])Oc1ccco1	O	162.1
O=S(=O)(O)[OH+]c1ccco1	O	161.5